A distorted molecule, computed forces (eV/Å, ±0.009) and positions (Å). Atoms in the order of the SMILES, hydrogens last

CO[P@@](C)(=O)OCCCO:

Energy above the relaxed shape: 3.961 eV

23
forces, positions
C -9.584 2.363 -7.864 2.631 -0.594 0.867
O -0.999 0.492 0.840 1.533 -0.379 1.746
P 0.834 -2.621 0.303 0.215 0.406 1.272
C -1.005 2.522 -0.686 -0.628 0.574 2.834
O -0.236 -0.691 0.015 0.393 1.650 0.499
O -1.352 3.787 -1.505 -0.479 -0.884 0.520
C 2.224 -9.902 -0.182 -1.563 -0.373 -0.528
C 5.165 5.048 5.384 -1.194 -0.843 -2.000
C -1.942 -1.232 2.189 0.035 0.089 -2.414
O 0.028 2.629 4.437 -0.198 1.440 -2.402
H 7.586 -2.367 4.757 3.336 -0.849 1.395
H 0.857 0.234 1.832 2.295 -1.307 0.013
H 1.692 0.322 0.292 2.595 0.316 0.264
H 0.123 -1.987 0.582 -0.677 -0.253 3.456
H -0.295 -0.055 -0.641 -0.150 1.353 3.458
H 1.004 -0.034 0.302 -1.688 0.870 2.597
H 0.753 -0.745 -0.540 -2.434 -0.974 -0.161
H -1.626 7.427 0.961 -2.069 0.418 -0.397
H -5.061 0.778 -3.745 -2.021 -0.687 -2.462
H 0.835 -3.578 -0.004 -0.856 -1.784 -1.944
H 0.380 0.009 -0.364 0.827 -0.213 -1.727
H 1.284 -1.704 -3.338 0.238 0.006 -3.394
H -0.663 -0.692 -3.023 -0.027 1.750 -1.401